Bond strengths (computed, gas phase, 298.15 K, some bonds left out, ±1.9 kJ/mol):

**N#CCC=CC=C=O**

bond: radicals formed, bond dissociation enthalpy (kJ/mol)
- C-H: N#C[CH]C=CC=C=O + [H], 322.5
- C-C: [CH2]C#N + [CH]=CC=C=O, 397.5
- C-H: N#CCC=C[C]=C=O + [H], 405.5
- C-C: [C]#N + [CH2]C=CC=C=O, 426.4
- C-H: N#CCC=[C]C=C=O + [H], 448.4
- C-C: [CH]=CCC#N + [CH]=C=O, 453.0
- C-H: N#CC[C]=CC=C=O + [H], 466.8

**NC(=O)C=CC=C=O**

- C-N: [NH2] + O=[C]C=CC=C=O, 410.4
- C-H: NC(=O)C=C[C]=C=O + [H], 414.4
- C-C: N[C]=O + [CH]=CC=C=O, 430.0
- C-H: NC(=O)C=[C]C=C=O + [H], 454.1
- C-C: [CH]=CC(N)=O + [CH]=C=O, 459.0
- C-H: NC(=O)[C]=CC=C=O + [H], 465.6
- N-H: [NH]C(=O)C=CC=C=O + [H], 465.8

**O=C=CC=CBr**

- C-Br: [CH]=CC=C=O + [Br], 345.2
- C-H: O=C=[C]C=CBr + [H], 405.7
- C-H: O=C=C[C]=CBr + [H], 438.1
- C-C: [CH]=C=O + [CH]=CBr, 449.0
- C-H: O=C=CC=[C]Br + [H], 463.2

**O=C=CC=CC(=O)O**

- C-H: O=C=[C]C=CC(=O)O + [H], 421.3
- C-C: [CH]=CC=C=O + O=[C]O, 455.9
- C-H: O=C=C[C]=CC(=O)O + [H], 457.1
- C-O: O=[C]C=CC=C=O + [OH], 458.2
- C-C: [CH]=C=O + [CH]=CC(=O)O, 467.4
- C-H: O=C=CC=[C]C(=O)O + [H], 478.8

**O=C=CC=CC(F)(F)F**

- C-H: O=C=[C]C=CC(F)(F)F + [H], 418.3
- C-H: O=C=C[C]=CC(F)(F)F + [H], 451.8
- C-C: [CH]=C=O + [CH]=CC(F)(F)F, 458.7
- C-C: [CH]=CC=C=O + F[C](F)F, 465.2
- C-F: O=C=CC=C[C](F)F + [F], 475.5
- C-H: O=C=CC=[C]C(F)(F)F + [H], 480.9

**O=C=CC=CC(F)F**

- C-H: O=C=CC=C[C](F)F + [H], 369.1
- C-H: O=C=[C]C=CC(F)F + [H], 413.1
- C-F: O=C=CC=C[CH]F + [F], 428.4
- C-C: [CH]=CC=C=O + F[CH]F, 446.3
- C-H: O=C=C[C]=CC(F)F + [H], 449.2
- C-C: [CH]=C=O + [CH]=CC(F)F, 453.9
- C-H: O=C=CC=[C]C(F)F + [H], 475.5